# Reaction enthalpies from bond strengths (computed, isolated molecules, 298.15 K, bond dissociation enthalpies in kcal/mol, machine-learned potential, ±0.5 kcal/mol)

CCc1cccc(NCBr)c1 + ClCl → Clc1cccc(NCBr)c1 + CCCl; broken C-C in CCc1cccc(NCBr)c1 102.6, Cl-Cl in ClCl 57.8; formed C-Cl in Clc1cccc(NCBr)c1 96.9, C-Cl in CCCl 84.7; ΔH 160.4 - 181.6 = -21.2 kcal/mol

CC(O)C(=O)O + ClCl → CC(O)Cl + O=C(O)Cl; broken C-C in CC(O)C(=O)O 89.1, Cl-Cl in ClCl 57.8; formed C-Cl in CC(O)Cl 84.4, C-Cl in O=C(O)Cl 84.1; ΔH 146.9 - 168.5 = -21.6 kcal/mol